Computed bonds broken and formed (gas phase, 298.15 K, bond dissociation enthalpies in kJ/mol, machine-learned potential, ±2 kJ/mol)

CN(C)c1coc([N+](=O)[O-])n1 + [H][H] -> O=[N+]([O-])c1ncco1 + CNC; broken C-N in CN(C)c1coc([N+](=O)[O-])n1 442.7, H-H in [H][H] 435.4; formed C-H in O=[N+]([O-])c1ncco1 502.4, N-H in CNC 392.6; ΔH 878.1 - 895.0 = -16.9 kJ/mol

NC(=O)N1CCC(Cc2ccccc2)CC1 + CCl -> C + NC(=O)N1CCC(Cc2ccc(Cl)cc2)CC1; broken H-C in NC(=O)N1CCC(Cc2ccccc2)CC1 472.4, C-Cl in CCl 349.7; formed H-C in C 438.0, C-Cl in NC(=O)N1CCC(Cc2ccc(Cl)cc2)CC1 406.6; ΔH 822.1 - 844.6 = -22.5 kJ/mol

CCOC(=O)C(O)C(N)=O + CCl -> COC(=O)C(O)C(N)=O + CCCl; broken O-C in CCOC(=O)C(O)C(N)=O 383.5, C-Cl in CCl 349.7; formed O-C in COC(=O)C(O)C(N)=O 375.3, C-Cl in CCCl 354.2; ΔH 733.2 - 729.5 = 3.7 kJ/mol